**Reaction energies (calculated, gas phase, 298.15 K, ±0.04 eV)**

| reaction | heat of reaction (eV) |
| --- | --- |
| O=c1ccoc(-c2ccc(Cl)cc2)c1 + ClCl ⇌ O=c1ccoc(-c2ccc(Cl)cc2)c1Cl + Cl | -1.053 |
| O=c1ccoc(-c2ccc(Cl)cc2)c1 + O[N+](=O)[O-] ⇌ O=c1ccoc(-c2ccc(Cl)c([N+](=O)[O-])c2)c1 + O | -0.968 |
| O=c1ccoc(-c2ccc([N+](=O)[O-])cc2)c1 + ClCl ⇌ O=c1ccoc(-c2ccc([N+](=O)[O-])cc2)c1Cl + Cl | -1.048 |
| O=c1ccoc(-c2ccc([N+](=O)[O-])cc2)c1 + 3 [H][H] ⇌ Nc1ccc(-c2cc(=O)cco2)cc1 + 2 O | -4.855 |
| O=c1ccoc(-c2cccs2)c1 + ClCl ⇌ O=c1ccoc(-c2sccc2Cl)c1 + Cl | -1.128 |
| O=c1ccoc(-c2cccs2)c1 + O[N+](=O)[O-] ⇌ O=c1ccoc(-c2cccs2)c1[N+](=O)[O-] + O | -0.884 |
| O=c1ccoc(-c2ccncc2)c1 + O[N+](=O)[O-] ⇌ O=c1cc(-c2ccncc2)oc([N+](=O)[O-])c1 + O | -0.997 |
| O=c1ccoc(-c2ccncc2)c1 + O[N+](=O)[O-] ⇌ O=c1ccoc(-c2ccnc([N+](=O)[O-])c2)c1 + O | -1.196 |
| O=c1ccoc(C2CC2)c1 + [H][H] ⇌ CCCc1cc(=O)cco1 | -1.594 |
| O=c1ccoc(C2CC2)c1 + ClCl ⇌ O=c1ccoc(C2(Cl)CC2)c1 + Cl | -1.150 |
| O=c1ccoc(C2CCC2)c1 + ClCl ⇌ O=c1ccoc(C2(Cl)CCC2)c1 + Cl | -1.261 |
| O=c1ccoc(C2CCC2)c1 + ClCl ⇌ O=c1cc(Cl)oc(C2CCC2)c1 + Cl | -1.210 |